# Isomers of C8H10O5 (computed, isolated molecules, 298.15 K, machine-learned potential, ±0.6 kcal/mol)

isomer: enthalpy above the lowest of these (kcal/mol)
- COC(=O)[C@@H](O)/C=C/C(=O)C(C)=O: 39.1
- CC(=O)O/C=C/C(=O)OC[C@@H]1CO1: 52.6
- CC(=O)[C@@H]1C(=O)OC[C@H]1CC(=O)O: 0.0